Enthalpies of homolysis, calculated (isolated molecules, 298.15 K, machine-learned potential, ±0.5 kcal/mol):

**CC(=O)NC(=O)NCO**

bond	radicals formed	enthalpy of homolysis (kcal/mol)
C-C	[CH3] + O=[C]NC(=O)NCO	90.6
C-N	C[C]=O + [NH]C(=O)NCO	101.7
C-N	CC([NH])=O + O=[C]NCO	105.4
C-N	CC(=O)N[C]=O + [NH]CO	101.3
C-N	CC(=O)NC([NH])=O + [CH2]O	100.2
C-O	[CH2]NC(=O)NC(C)=O + [OH]	92.5
C-H	[CH2]C(=O)NC(=O)NCO + [H]	98.2
N-H	CC(=O)[N]C(=O)NCO + [H]	115.5
N-H	CC(=O)NC(=O)[N]CO + [H]	110.7
C-H	CC(=O)NC(=O)N[CH]O + [H]	93.1
O-H	CC(=O)NC(=O)NC[O] + [H]	107.5

**CC(=O)NNC(=O)NN**

bond	radicals formed	enthalpy of homolysis (kcal/mol)
C-C	[CH3] + NNC(=O)NN[C]=O	90.4
C-N	C[C]=O + [NH]NC(=O)NN	75.9
N-N	CC([NH])=O + [NH]C(=O)NN	78.9
C-N	CC(=O)N[NH] + NN[C]=O	75.2
C-N	CC(=O)NN[C]=O + [NH]N	81.1
N-N	CC(=O)NNC([NH])=O + [NH2]	71.4
C-H	[CH2]C(=O)NNC(=O)NN + [H]	99.4
N-H	CC(=O)[N]NC(=O)NN + [H]	81.3
N-H	CC(=O)N[N]C(=O)NN + [H]	79.9
N-H	CC(=O)NNC(=O)[N]N + [H]	79.7
N-H	CC(=O)NNC(=O)N[NH] + [H]	83.8

**CC(=O)NNC(=O)NS**

bond	radicals formed	enthalpy of homolysis (kcal/mol)
C-C	[CH3] + O=[C]NNC(=O)NS	90.0
C-N	C[C]=O + [NH]NC(=O)NS	76.2
N-N	CC([NH])=O + [NH]C(=O)NS	80.9
C-N	CC(=O)N[NH] + O=[C]NS	75.2
C-N	CC(=O)NN[C]=O + [NH]S	80.2
N-S	CC(=O)NNC([NH])=O + [SH]	68.3
C-H	[CH2]C(=O)NNC(=O)NS + [H]	98.2
N-H	CC(=O)[N]NC(=O)NS + [H]	82.4
N-H	CC(=O)N[N]C(=O)NS + [H]	81.4
N-H	CC(=O)NNC(=O)[N]S + [H]	84.4
S-H	CC(=O)NNC(=O)N[S] + [H]	73.6